## Computed bond strengths of O=Cc1cc[nH]c1 (isolated molecules, 298.15 K, ±1.8 kJ/mol)

| bond | radicals formed | bond dissociation enthalpy (kJ/mol) |
| --- | --- | --- |
| C-C | [CH]=O + [c]1cc[nH]c1 | 449.2 |
| C-H | O=[C]c1cc[nH]c1 + [H] | 376.2 |
| C-H | O=Cc1[c]c[nH]c1 + [H] | 506.6 |
| C-H | O=Cc1c[c][nH]c1 + [H] | 501.5 |
| N-H | O=CC1=C[N]C=C1 + [H] | 413.0 |
| C-H | O=Cc1[c][nH]cc1 + [H] | 502.6 |